Distorted molecules: computed positions (Å) and forces (eV/Å, ±0.009); atoms in the order of the SMILES, hydrogens last

CS/N=C/C=C\S

Energy above the relaxed shape: 2.003 eV

| atom | x (Å) | y (Å) | z (Å) | Fx (eV/Å) | Fy (eV/Å) | Fz (eV/Å) |
| --- | --- | --- | --- | --- | --- | --- |
| C1 | 1.581 | -2.047 | -1.152 | -7.244 | 2.720 | -0.575 |
| S2 | 2.070 | -0.756 | -0.100 | -0.161 | 0.770 | 1.058 |
| N3 | 0.550 | -0.055 | 0.037 | -0.997 | 3.092 | 2.685 |
| C4 | 0.376 | 0.984 | 0.957 | 2.957 | -3.847 | -2.591 |
| C5 | -0.848 | 1.662 | 1.139 | 1.620 | -6.066 | -4.002 |
| C6 | -2.020 | 1.400 | 0.634 | -4.549 | 2.604 | -0.415 |
| S7 | -2.508 | 0.228 | -0.484 | -1.276 | -0.173 | -0.344 |
| H8 | 1.118 | -1.562 | -2.088 | 0.618 | -0.554 | 1.244 |
| H9 | 2.386 | -2.447 | -1.471 | 5.446 | -3.478 | -1.937 |
| H10 | 0.756 | -2.728 | -0.804 | 1.299 | 0.488 | 0.191 |
| H11 | 1.310 | 1.257 | 1.534 | -1.321 | 0.050 | -0.440 |
| H12 | -0.765 | 2.377 | 1.708 | 0.556 | 7.324 | 5.763 |
| H13 | -2.877 | 2.232 | 0.860 | 1.981 | -2.354 | -0.437 |
| H14 | -1.308 | -0.265 | -0.637 | 1.069 | -0.579 | -0.201 |

C#CC(=O)CC(=O)F

Energy above the relaxed shape: 0.843 eV

| atom | x (Å) | y (Å) | z (Å) | Fx (eV/Å) | Fy (eV/Å) | Fz (eV/Å) |
| --- | --- | --- | --- | --- | --- | --- |
| C1 | 1.177 | 2.079 | -1.718 | 0.637 | 0.498 | -0.873 |
| C2 | 0.627 | 1.478 | -0.862 | -2.420 | -1.782 | 2.900 |
| C3 | -0.112 | 0.729 | 0.222 | 2.211 | -0.995 | -1.272 |
| O4 | -0.359 | 1.206 | 1.291 | -0.522 | 0.128 | -0.050 |
| C5 | -0.255 | -0.817 | -0.108 | 1.388 | 1.039 | 3.288 |
| C6 | -0.862 | -1.488 | 1.128 | 9.959 | 2.792 | -1.041 |
| O7 | -1.878 | -1.843 | 1.307 | -10.014 | -3.125 | 1.315 |
| F8 | 0.095 | -1.719 | 2.141 | -0.042 | 0.530 | -1.067 |
| H9 | 1.712 | 2.564 | -2.451 | 0.685 | 0.741 | -1.036 |
| H10 | -0.934 | -0.898 | -0.875 | -1.328 | -0.480 | -1.967 |
| H11 | 0.725 | -1.300 | -0.296 | -0.553 | 0.655 | -0.197 |

NC[N+](=O)[O-]

Energy above the relaxed shape: 0.569 eV

| atom | x (Å) | y (Å) | z (Å) | Fx (eV/Å) | Fy (eV/Å) | Fz (eV/Å) |
| --- | --- | --- | --- | --- | --- | --- |
| N1 | 1.075 | -0.846 | -0.066 | 1.284 | 1.921 | 0.230 |
| C2 | -0.148 | -0.412 | 0.516 | -0.912 | 0.632 | -1.784 |
| N3 | -0.766 | 0.916 | -0.306 | 0.745 | -6.471 | 1.989 |
| O4 | -0.409 | 1.954 | 0.047 | 1.402 | 4.956 | 1.080 |
| O5 | -1.515 | 0.601 | -1.165 | -1.938 | 0.119 | -2.541 |
| H6 | 0.946 | -1.146 | -1.028 | -0.009 | 0.067 | 0.261 |
| H7 | 1.814 | -0.054 | -0.055 | -1.720 | -1.869 | 0.011 |
| H8 | -0.961 | -1.165 | 0.418 | 0.716 | 0.598 | 0.014 |
| H9 | -0.077 | -0.007 | 1.497 | 0.432 | 0.047 | 0.740 |

C[Si](C)(C)/C=C\C=C\[C@H]1CO1

Energy above the relaxed shape: 8.874 eV

| atom | x (Å) | y (Å) | z (Å) | Fx (eV/Å) | Fy (eV/Å) | Fz (eV/Å) |
| --- | --- | --- | --- | --- | --- | --- |
| C1 | -0.970 | -3.552 | 1.068 | -3.235 | 6.094 | 5.484 |
| Si2 | -0.824 | -1.641 | 0.885 | 0.327 | -3.173 | -10.475 |
| C3 | -2.184 | -0.976 | -0.467 | 4.271 | 1.295 | -0.163 |
| C4 | -0.592 | -0.668 | 2.178 | -4.139 | -3.122 | 7.855 |
| C5 | 0.842 | -1.449 | -0.255 | 3.031 | -2.612 | -0.012 |
| C6 | 1.738 | -0.417 | -0.813 | -4.558 | -8.582 | 3.253 |
| C7 | 1.178 | 0.759 | -0.614 | -1.172 | 6.912 | 0.043 |
| C8 | 1.882 | 1.871 | -1.042 | -7.757 | 0.519 | 4.696 |
| C9 | 1.282 | 3.241 | -0.786 | 9.794 | -5.319 | -3.374 |
| C10 | 0.426 | 3.681 | -1.747 | -9.169 | 1.625 | -5.525 |
| O11 | 0.171 | 3.422 | -0.307 | -7.963 | 1.576 | 3.501 |
| H12 | -1.088 | -4.170 | 0.312 | -0.312 | -2.701 | -3.512 |
| H13 | -0.191 | -3.660 | 1.759 | 1.166 | -1.266 | 0.881 |
| H14 | -1.997 | -3.447 | 1.751 | 2.267 | -1.021 | -1.517 |
| H15 | -1.927 | 0.229 | -0.579 | -0.887 | -3.202 | 0.046 |
| H16 | -3.024 | -1.120 | 0.167 | -1.696 | -0.234 | -0.698 |
| H17 | -1.887 | -1.593 | -1.466 | -1.502 | 1.547 | 2.513 |
| H18 | 0.096 | -1.098 | 2.853 | 1.090 | 0.130 | 0.882 |
| H19 | -0.571 | 0.273 | 2.040 | 1.075 | 6.645 | -1.167 |
| H20 | -1.667 | -0.687 | 2.838 | 2.489 | -0.294 | -1.424 |
| H21 | 1.361 | -2.632 | -0.247 | -1.176 | 3.159 | -0.304 |
| H22 | 2.663 | -0.828 | -1.016 | 1.933 | 0.353 | -1.086 |
| H23 | 0.110 | 0.847 | -0.069 | 2.800 | -0.001 | -1.587 |
| H24 | 2.748 | 1.877 | -1.447 | 5.704 | -0.453 | -2.766 |
| H25 | 1.979 | 3.974 | -0.775 | 2.915 | 2.340 | 1.573 |
| H26 | -0.495 | 3.132 | -2.428 | 3.348 | 0.273 | 1.987 |
| H27 | 0.163 | 4.725 | -2.051 | 1.358 | -0.485 | 0.899 |

FC(F)(F)/N=C/C=C/CCl

Energy above the relaxed shape: 0.316 eV

| atom | x (Å) | y (Å) | z (Å) | Fx (eV/Å) | Fy (eV/Å) | Fz (eV/Å) |
| --- | --- | --- | --- | --- | --- | --- |
| F1 | -2.513 | 2.402 | 0.377 | -2.546 | -0.703 | -0.590 |
| C2 | -1.332 | 2.711 | 0.742 | 2.154 | 1.284 | 1.528 |
| F3 | -1.227 | 2.567 | 2.088 | -0.359 | -0.018 | -0.038 |
| F4 | -1.155 | 4.011 | 0.503 | 0.048 | 0.035 | -0.124 |
| N5 | -0.340 | 1.963 | 0.108 | 0.637 | -1.616 | -0.611 |
| C6 | -0.411 | 0.687 | 0.326 | 1.263 | 1.887 | -1.294 |
| C7 | 0.502 | -0.223 | -0.314 | 1.798 | 1.692 | -1.849 |
| C8 | 0.459 | -1.530 | -0.150 | 1.133 | -1.181 | -0.030 |
| C9 | 1.442 | -2.496 | -0.780 | -1.197 | 0.290 | 0.578 |
| Cl10 | 0.512 | -3.688 | -1.733 | 0.002 | -0.120 | -0.137 |
| H11 | -1.127 | 0.278 | 0.956 | -1.465 | -0.818 | 1.263 |
| H12 | 1.279 | 0.233 | -1.029 | -1.322 | -0.604 | 1.208 |
| H13 | -0.230 | -1.948 | 0.537 | -0.719 | -0.469 | 0.471 |
| H14 | 1.970 | -3.078 | -0.024 | 0.084 | 0.247 | -0.149 |
| H15 | 2.092 | -1.976 | -1.452 | 0.488 | 0.094 | -0.226 |

C#C/C=C/N(C)CN

Energy above the relaxed shape: 0.892 eV

| atom | x (Å) | y (Å) | z (Å) | Fx (eV/Å) | Fy (eV/Å) | Fz (eV/Å) |
| --- | --- | --- | --- | --- | --- | --- |
| C1 | -2.945 | -1.833 | -2.169 | 0.470 | 0.324 | 0.625 |
| C2 | -2.157 | -1.454 | -1.315 | -1.433 | -0.881 | -1.227 |
| C3 | -1.289 | -1.112 | -0.276 | 3.179 | 2.100 | -2.610 |
| C4 | -0.094 | -0.431 | -0.632 | -3.111 | -2.044 | 2.434 |
| N5 | 0.882 | -0.091 | 0.220 | 0.487 | -1.620 | 2.792 |
| C6 | 0.677 | -0.424 | 1.715 | -0.086 | 5.800 | -1.818 |
| C7 | 1.667 | 1.063 | -0.069 | 2.090 | -0.262 | -1.740 |
| N8 | 1.047 | 2.315 | 0.173 | 0.914 | 0.837 | 0.304 |
| H9 | -3.665 | -2.148 | -2.890 | 0.189 | 0.101 | 0.083 |
| H10 | -1.502 | -1.439 | 0.676 | -0.335 | -0.462 | 1.962 |
| H11 | 0.075 | -0.208 | -1.632 | 0.183 | 0.539 | -1.676 |
| H12 | -0.235 | 0.237 | 2.013 | 1.468 | -1.105 | -0.012 |
| H13 | 0.428 | -1.388 | 1.880 | -0.450 | -3.100 | 0.221 |
| H14 | 1.590 | -0.075 | 2.273 | -0.985 | -0.544 | -0.605 |
| H15 | 1.898 | 1.022 | -1.222 | -0.200 | 0.008 | 2.178 |
| H16 | 2.655 | 0.982 | 0.511 | -1.429 | 0.253 | -0.905 |
| H17 | 0.204 | 2.431 | -0.322 | -0.984 | 0.018 | -0.818 |
| H18 | 0.838 | 2.483 | 1.130 | 0.034 | 0.035 | 0.810 |